Computed tautomeric equilibria (gas phase, 298.15 K, ±1.5 kJ/mol):

tautomer A: tautomer B | ΔH (A to B) (kJ/mol) | ΔG (A to B) (kJ/mol)
OC=C(CO)CC(F)F: O=CC(CO)CC(F)F | -24.5 | -23.8
C=C(O)CCC(C)Cl: CC(=O)CCC(C)Cl | -50.7 | -53.4
CC(O)=CCC(C)Cl: CC(=O)CCC(C)Cl | -45.1 | -48.3